## Computed reaction enthalpies from bond strengths (gas phase, 298.15 K, bond dissociation enthalpies in kJ/mol, ±2 kJ/mol)

CN(C[N+](=O)[O-])C(=O)CC(N)=O + [H][H] -> NC(=O)CC=O + CNC[N+](=O)[O-]; broken C-N in CN(C[N+](=O)[O-])C(=O)CC(N)=O 402.1, H-H in [H][H] 435.4; formed C-H in NC(=O)CC=O 377.2, N-H in CNC[N+](=O)[O-] 424.6; ΔH 837.5 - 801.8 = 35.7 kJ/mol